# Reaction enthalpies from bond strengths, computed (gas phase, 298.15 K, bond dissociation enthalpies in kJ/mol, machine-learned potential, ±2 kJ/mol)

CC(=O)S + ammonia, N → NS + acetaldehyde, CC=O: ΔH 107.2 kJ/mol
  broken: S-C in CC(=O)S 310.1, N-H in ammonia, N 448.6
  formed: S-N in NS 278.6, C-H in acetaldehyde, CC=O 372.9

C=C(C)C(C=O)Cc1ccc(C#N)cc1 + chlorine, ClCl → C=C(C)C(C=O)Cc1ccc(C#N)cc1Cl + hydrogen chloride, Cl: ΔH -122.6 kJ/mol
  broken: C-H in C=C(C)C(C=O)Cc1ccc(C#N)cc1 472.6, Cl-Cl in chlorine, ClCl 242.0
  formed: C-Cl in C=C(C)C(C=O)Cc1ccc(C#N)cc1Cl 406.1, H-Cl in hydrogen chloride, Cl 431.1